# Computed deprotonation enthalpies (gas phase, 298.15 K, machine-learned potential, ±2 kJ/mol)

## CC(C)(CN)CCc1ccccc1

ion formed: atom | deprotonation enthalpy (kJ/mol)
CC(C)(C[NH-])CCc1ccccc1: N | 1624.9

## CN(C)c1cccc(S(=O)(=O)NCC=O)c1

CN(C)c1cccc(S(=O)(=O)[N-]CC=O)c1: N | 1416.5
CN(C)c1cccc(S(=O)(=O)N[CH-]C=O)c1: C | 1418.7